## Calculated tautomers (isolated molecules, 298.15 K, ±0.02 eV)

tautomer A	tautomer B	ΔH (A to B) (eV)	ΔG (A to B) (eV)
N#CN1CCC(N)CC1=O	N#CN1CCC(N)C=C1O	0.819	0.800
CC(=O)C1CCC(N)C1=O	CC(=O)C1CC=C(N)C1O	0.342	0.361
CC(=O)C1CCC(N)C1=O	C=C(O)C1CCC(N)=C1O	0.806	0.809
CC(=O)C1CCC(N)C1=O	CC(=O)C1CCC(N)=C1O	0.249	0.247
CC(=O)C1CCC(N)C1=O	CC(=O)C1CCC(=N)C1O	0.252	0.249
O=[N+]([O-])C1CCC(C(F)(F)F)C1	[O-][N+](O)=C1CCC(C(F)(F)F)C1	0.474	0.452
CC(=O)Nc1ccc(C(=O)N=[N+]=[N-])cc1	CC(=O)N=C1C=CC(C(=O)N=[N+]=[N-])C=C1	1.573	1.565
CC(=O)Nc1ccc(C(=O)N=[N+]=[N-])cc1	C=C(O)N=C1C=CC(C(=O)N=[N+]=[N-])C=C1	2.286	2.316
CC(=O)Nc1ccc(C(=O)N=[N+]=[N-])cc1	CC(=O)N=C1C=CC(=C(O)N=[N+]=[N-])C=C1	1.782	1.781
CC(=O)Nc1ccc(C(=O)N=[N+]=[N-])cc1	C=C(O)Nc1ccc(C(=O)N=[N+]=[N-])cc1	1.027	1.056
O=[N+]([O-])CC=CC[N+](=O)[O-]	O=[N+]([O-])CC=CC=[N+]([O-])O	0.250	0.260
O=[N+]([O-])CC=CC[N+](=O)[O-]	[O-][N+](O)=CC=CC=[N+]([O-])O	0.434	0.467
O=NC(CCCl)C(=O)O	O=C(O)C(CCCl)=NO	-0.808	-0.766
O=C1CC(O)CN1C1CC1	OC1=CC(O)CN1C1CC1	1.017	1.030
CCCNC(=O)CF	CCCN=C(O)CF	0.693	0.698
CCCNC(=O)CF	CCCNC(O)=CF	1.210	1.222